Computed positions (bohr), a relaxed molecule. Atoms in the order of the SMILES, hydrogens last

COC[C@@H]1N[C@H]1C#N

Bonds of each atom but hydrogen, with their lengths:
C1: O2 2.669, H9 2.065, H10 2.051, H11 2.065
O2: C1 2.669, C3 2.658
C3: O2 2.658, C4 2.838, H12 2.071, H13 2.074
C4: C3 2.838, N5 2.755, C6 2.801, H14 2.046
N5: C4 2.755, C6 2.791, H15 1.919
C6: C4 2.801, N5 2.791, C7 2.729, H16 2.042
C7: C6 2.729, N8 2.185
N8: C7 2.185

Triple bond: C7#N8

Angles: C1–O2–C3 112°, O2–C3–C4 109°, C3–C4–N5 120°, C3–C4–C6 120°, N5–C4–C6 60°, C4–N5–C6 61°, C4–C6–N5 59°, C4–C6–C7 120°, N5–C6–C7 116°, C6–C7–N8 178°

| atom | x (bohr) | y (bohr) | z (bohr) |
| --- | --- | --- | --- |
| C1 | 1.703 | 0.759 | -4.434 |
| O2 | 0.478 | 0.852 | -2.065 |
| C3 | 0.341 | -1.545 | -0.925 |
| C4 | -1.013 | -1.299 | 1.557 |
| N5 | -3.105 | 0.475 | 1.812 |
| C6 | -0.683 | 1.024 | 3.086 |
| C7 | -0.697 | 0.889 | 5.812 |
| N8 | -0.649 | 0.759 | 7.993 |
| H9 | 3.654 | 0.114 | -4.231 |
| H10 | 1.688 | 2.660 | -5.203 |
| H11 | 0.712 | -0.510 | -5.727 |
| H12 | 2.236 | -2.321 | -0.616 |
| H13 | -0.696 | -2.860 | -2.149 |
| H14 | -1.291 | -3.061 | 2.559 |
| H15 | -3.163 | 1.567 | 0.235 |
| H16 | 0.491 | 2.495 | 2.294 |